**Proton affinities (computed, gas phase, 298.15 K, ±0.6 kcal/mol)**

**CCC(N)(O)Cc1ccc([N+](=O)[O-])cc1**

ion formed,atom,proton affinity (kcal/mol)
CCC([NH3+])(O)Cc1ccc([N+](=O)[O-])cc1,N,216.6

**Nc1ccc(CC(CO)c2ccc(F)cc2)cc1**

ion formed,atom,proton affinity (kcal/mol)
[NH3+]c1ccc(CC(CO)c2ccc(F)cc2)cc1,N,213.8
Nc1ccc(CC(C[OH2+])c2ccc(F)cc2)cc1,O,202.6

**CC(=O)NC1C(CCO)CSC1C**

ion formed,atom,proton affinity (kcal/mol)
CC(=[OH+])NC1C(CCO)CSC1C,O,218.4
CC(=O)NC1C(CC[OH2+])CSC1C,O,218.3
CC(=O)NC1C(CCO)C[SH+]C1C,S,203.8